Computed bond strengths of C#CCC=CC(=O)CSC (isolated molecules, 298.15 K, ±0.5 kcal/mol)

| bond | radicals formed | bond dissociation enthalpy (kcal/mol) |
| --- | --- | --- |
| C-H | [C]#CCC=CC(=O)CSC + [H] | 133.5 |
| C-H | C#CCC=[C]C(=O)CSC + [H] | 110.6 |
| C-H | C#CC[C]=CC(=O)CSC + [H] | 109.5 |
| C-C | [C]#C + [CH2]C=CC(=O)CSC | 107.1 |
| C-C | [CH]=CCC#C + CSC[C]=O | 98.4 |
| C-H | C#CCC=CC(=O)CS[CH2] + [H] | 94.6 |
| C-C | C#C[CH2] + [CH]=CC(=O)CSC | 90.4 |
| C-H | C#CCC=CC(=O)[CH]SC + [H] | 84.7 |
| C-H | C#C[CH]C=CC(=O)CSC + [H] | 76.8 |
| C-C | C#CCC=C[C]=O + [CH2]SC | 76.4 |
| C-S | C#CCC=CC(=O)C[S] + [CH3] | 75.2 |
| C-S | C#CCC=CC([CH2])=O + C[S] | 67.3 |